Computed dissociation curves (gas phase, molecules kept rigid in the shapes that they have in contact, zero with the same shapes far apart, ±0.1 kcal/mol)

CC(N)=S and O=c1cc[nH]c(=O)[nH]1, S···H:

distance (Å)	interaction energy (kcal/mol)
1.93	-6.2
2.13	-10.3
2.33	-11.2
2.53	-10.6
2.73	-9.5
3.03	-7.6
3.33	-5.9
3.83	-3.9
4.33	-2.6
5.33	-1.3
6.33	-0.8
8.33	-0.4

C=CC1=CC1 and Clc1ccccc1, C···Cl:

distance (Å)	interaction energy (kcal/mol)
3.45	-2.3
3.65	-3.5
3.85	-3.7
4.05	-3.6
4.25	-3.2
4.55	-2.6
4.85	-2.0
5.35	-1.2
5.85	-0.7
6.85	-0.3
7.85	-0.1
9.85	0.0

c1cnc[nH]1 and CP, H···P:

distance (Å)	interaction energy (kcal/mol)
2.21	-2.4
2.41	-4.1
2.61	-4.5
2.81	-4.2
3.01	-3.8
3.31	-3.0
3.61	-2.3
4.11	-1.5
4.61	-1.1
5.61	-0.5
6.61	-0.3
8.61	-0.1

[SiH3][C@@H]1CO1 and CO, O···H:

distance (Å)	interaction energy (kcal/mol)
1.52	-1.2
1.72	-5.7
1.92	-6.6
2.12	-6.1
2.32	-5.2
2.62	-3.8
2.92	-2.8
3.42	-1.6
3.92	-1.0
4.92	-0.4
5.92	-0.2
7.92	-0.1

C=CC[P@@H]C and N#Cc1ccccc1, P···C:

distance (Å)	interaction energy (kcal/mol)
3.19	-2.3
3.39	-4.2
3.59	-4.7
3.79	-4.4
3.99	-3.9
4.29	-3.0
4.59	-2.3
5.09	-1.4
5.59	-0.9
6.59	-0.4
7.59	-0.2
9.59	-0.1

[SiH4] and C=CC=O, Si···O:

distance (Å)	interaction energy (kcal/mol)
2.64	-1.0
2.84	-2.3
3.04	-2.6
3.24	-2.4
3.44	-2.1
3.74	-1.5
4.04	-1.1
4.54	-0.6
5.04	-0.3
6.04	-0.1
7.04	-0.1
9.04	0.0